Bond dissociation enthalpy by substituent (computed, gas phase, 298.15 K, ±0.5 kcal/mol):

| substituent | molecule | product | bond dissociation enthalpy (kcal/mol) |
| --- | --- | --- | --- |
| acetoxy | CC(=O)OCC(=O)N(C)CC(F)(F)F | C[N]C(=O)COC(C)=O + [CH2]C(F)(F)F | 89.4 |
| trifluoromethyl | CN(CC(F)(F)F)C(=O)CC(F)(F)F | C[N]C(=O)CC(F)(F)F + [CH2]C(F)(F)F | 89.6 |
| tert-butyl | CN(CC(F)(F)F)C(=O)CC(C)(C)C | C[N]C(=O)CC(C)(C)C + [CH2]C(F)(F)F | 90.1 |
| bromo | CN(CC(F)(F)F)C(=O)CBr | C[N]C(=O)CBr + [CH2]C(F)(F)F | 90.1 |
| dimethylphosphino | CN(CC(F)(F)F)C(=O)CP(C)C | C[N]C(=O)CP(C)C + [CH2]C(F)(F)F | 90.1 |
| amino | CN(CC(F)(F)F)C(=O)CN | C[N]C(=O)CN + [CH2]C(F)(F)F | 90.1 |
| cyclopropyl | CN(CC(F)(F)F)C(=O)CC1CC1 | C[N]C(=O)CC1CC1 + [CH2]C(F)(F)F | 90.1 |
| chloro | CN(CC(F)(F)F)C(=O)CCl | C[N]C(=O)CCl + [CH2]C(F)(F)F | 90.2 |
| mercapto | CN(CC(F)(F)F)C(=O)CS | C[N]C(=O)CS + [CH2]C(F)(F)F | 90.2 |
| H | CC(=O)N(C)CC(F)(F)F | C[N]C(C)=O + [CH2]C(F)(F)F | 90.3 |
| methylthio | CSCC(=O)N(C)CC(F)(F)F | C[N]C(=O)CSC + [CH2]C(F)(F)F | 90.3 |
| benzyl | CN(CC(F)(F)F)C(=O)CCc1ccccc1 | C[N]C(=O)CCc1ccccc1 + [CH2]C(F)(F)F | 90.3 |
| cyano | CN(CC(F)(F)F)C(=O)CC#N | C[N]C(=O)CC#N + [CH2]C(F)(F)F | 90.3 |
| methyl | CCC(=O)N(C)CC(F)(F)F | CCC(=O)[N]C + [CH2]C(F)(F)F | 90.4 |
| ethynyl | C#CCC(=O)N(C)CC(F)(F)F | C#CCC(=O)[N]C + [CH2]C(F)(F)F | 90.5 |
| 4-pyridyl | CN(CC(F)(F)F)C(=O)Cc1ccncc1 | C[N]C(=O)Cc1ccncc1 + [CH2]C(F)(F)F | 90.5 |
| phenyl | CN(CC(F)(F)F)C(=O)Cc1ccccc1 | C[N]C(=O)Cc1ccccc1 + [CH2]C(F)(F)F | 90.5 |
| fluoro | CN(CC(F)(F)F)C(=O)CF | C[N]C(=O)CF + [CH2]C(F)(F)F | 90.5 |
| ethyl | CCCC(=O)N(C)CC(F)(F)F | CCCC(=O)[N]C + [CH2]C(F)(F)F | 90.5 |
| isopropyl | CC(C)CC(=O)N(C)CC(F)(F)F | C[N]C(=O)CC(C)C + [CH2]C(F)(F)F | 90.6 |
| carboxy | CN(CC(F)(F)F)C(=O)CC(=O)O | C[N]C(=O)CC(=O)O + [CH2]C(F)(F)F | 90.6 |
| isopropenyl | C=C(C)CC(=O)N(C)CC(F)(F)F | C=C(C)CC(=O)[N]C + [CH2]C(F)(F)F | 90.6 |
| nitro | CN(CC(F)(F)F)C(=O)C[N+](=O)[O-] | C[N]C(=O)C[N+](=O)[O-] + [CH2]C(F)(F)F | 90.7 |
| vinyl | C=CCC(=O)N(C)CC(F)(F)F | C=CCC(=O)[N]C + [CH2]C(F)(F)F | 91.0 |
| formyl | CN(CC(F)(F)F)C(=O)CC=O | C[N]C(=O)CC=O + [CH2]C(F)(F)F | 91.0 |
| aminomethyl | CN(CC(F)(F)F)C(=O)CCN | C[N]C(=O)CCN + [CH2]C(F)(F)F | 91.0 |
| methoxy | COCC(=O)N(C)CC(F)(F)F | C[N]C(=O)COC + [CH2]C(F)(F)F | 91.0 |
| methoxycarbonyl | COC(=O)CC(=O)N(C)CC(F)(F)F | C[N]C(=O)CC(=O)OC + [CH2]C(F)(F)F | 91.1 |
| methylsulfonyl | CN(CC(F)(F)F)C(=O)CS(C)(=O)=O | C[N]C(=O)CS(C)(=O)=O + [CH2]C(F)(F)F | 91.1 |
| hydroxymethyl | CN(CC(F)(F)F)C(=O)CCO | C[N]C(=O)CCO + [CH2]C(F)(F)F | 91.2 |
| carbamoyl | CN(CC(F)(F)F)C(=O)CC(N)=O | C[N]C(=O)CC(N)=O + [CH2]C(F)(F)F | 91.2 |
| acetamido | CC(=O)NCC(=O)N(C)CC(F)(F)F | C[N]C(=O)CNC(C)=O + [CH2]C(F)(F)F | 91.4 |
| hydroxy | CN(CC(F)(F)F)C(=O)CO | C[N]C(=O)CO + [CH2]C(F)(F)F | 91.4 |
| acetyl | CC(=O)CC(=O)N(C)CC(F)(F)F | C[N]C(=O)CC(C)=O + [CH2]C(F)(F)F | 91.8 |
| dimethylamino | CN(C)CC(=O)N(C)CC(F)(F)F | C[N]C(=O)CN(C)C + [CH2]C(F)(F)F | 92.0 |